Bond lengths and angles of CS/C=C\C[S@@](C)=O (computed, gas phase, atoms numbered as in the SMILES, hydrogens last)

| bond | length (Å) |
| --- | --- |
| C1-S2 | 1.802 |
| S2-C3 | 1.750 |
| C3=C4 | 1.339 |
| C4-C5 | 1.486 |
| C5-S6 | 1.826 |
| S6-C7 | 1.793 |
| S6=O8 | 1.482 |

| angle | value (degrees) |
| --- | --- |
| C1-S2-C3 | 99.6 |
| S2-C3-C4 | 124.6 |
| C3-C4-C5 | 124.8 |
| C4-C5-S6 | 113.3 |
| C5-S6-C7 | 97.4 |
| C5-S6-O8 | 106.8 |
| C7-S6-O8 | 106.7 |